# Conformers, computed (isolated molecules, atoms numbered as in the SMILES, hydrogens last, ±0.004 eV)

## O=C(O)C(=O)Cc1ccc([N+](=O)[O-])cc1

conformer: shape | ΔE (eV)
1: O1-C2-O3-H16 -179°; O1-C2-C4-O5 177°; C2-C4-C6-C7 -82°; C4-C6-C7-C8 95°; C9-C10-N11-O12 1°; hydrogen bond O3-H···O5 2.03 Å | 0.000
2: O1-C2-O3-H16 180°; O1-C2-C4-O5 -179°; C2-C4-C6-C7 -176°; C4-C6-C7-C8 -82°; C9-C10-N11-O12 1°; hydrogen bond O3-H···O5 2.03 Å | 0.035
3: O1-C2-O3-H16 0°; O1-C2-C4-O5 167°; C2-C4-C6-C7 -77°; C4-C6-C7-C8 -80°; C9-C10-N11-O12 -1° | 0.101
4: O1-C2-O3-H16 0°; O1-C2-C4-O5 166°; C2-C4-C6-C7 -74°; C4-C6-C7-C8 104°; C9-C10-N11-O12 -180° | 0.101

## O=C(O)CC(=O)COc1ccccc1

1: O1-C2-O3-H15 0°; O1-C2-C4-C5 21°; C2-C4-C5-O6 -126°; C4-C5-C7-O8 24°; C5-C7-O8-C9 73° | 0.000
2: O1-C2-O3-H15 0°; O1-C2-C4-C5 -20°; C2-C4-C5-O6 124°; C4-C5-C7-O8 -19°; C5-C7-O8-C9 174° | 0.016
3: O1-C2-O3-H15 1°; O1-C2-C4-C5 -144°; C2-C4-C5-O6 -137°; C4-C5-C7-O8 17°; C5-C7-O8-C9 74° | 0.035
4: O1-C2-O3-H15 -1°; O1-C2-C4-C5 148°; C2-C4-C5-O6 131°; C4-C5-C7-O8 -11°; C5-C7-O8-C9 169° | 0.038